Enthalpies of isomers, computed (gas phase, 298.15 K, ±1.1 kJ/mol)

C12H11NO:

isomer,ΔH relative to the lowest isomer listed (kJ/mol)
N#C/C(=C\Oc1ccccc1)C1CC1,9
N#C/C(=C/Oc1ccccc1)C1CC1,0

C16H20N2OS:

isomer,ΔH relative to the lowest isomer listed (kJ/mol)
C#C[C@@H]1C[C@@H](CO)CC[C@H]1/C(=N\c1ccccn1)SC,19
C#C[C@@H]1C[C@@H](CO)CC[C@@H]1/C(=N/c1ccccn1)SC,13
C#C[C@@H]1C[C@@H](CO)CC[C@@H]1/C(=N\c1ccccn1)SC,0